# Enthalpies of homolysis (computed, gas phase, 298.15 K, some bonds left out, ±2 kJ/mol)

## CC(=O)OC(O)C(=O)OCCc1ccccc1

bond: radicals formed | enthalpy of homolysis (kJ/mol)
C-H: CC(=O)OC(O)C(=O)OCCc1cc[c]cc1 + hydrogen atom, [H] | 473
C-H: CC(=O)OC(O)C(=O)OCCc1c[c]ccc1 + hydrogen atom, [H] | 471
C-H: CC(=O)OC(O)C(=O)OCCc1[c]cccc1 + hydrogen atom, [H] | 464
O-H: CC(=O)OC([O])C(=O)OCCc1ccccc1 + hydrogen atom, [H] | 455
C-C: [CH2]COC(=O)C(O)OC(C)=O + phenyl radical, [c]1ccccc1 | 437
C-O: CC(=O)OC(O)[C]=O + [O]CCc1ccccc1 | 426
C-H: [CH2]C(=O)OC(O)C(=O)OCCc1ccccc1 + hydrogen atom, [H] | 416
C-O: acetyl radical, C[C]=O + [O]C(O)C(=O)OCCc1ccccc1 | 412
C-H: CC(=O)OC(O)C(=O)O[CH]Cc1ccccc1 + hydrogen atom, [H] | 409
C-C: methyl radical, [CH3] + O=[C]OC(O)C(=O)OCCc1ccccc1 | 399
C-H: CC(=O)OC(O)C(=O)OC[CH]c1ccccc1 + hydrogen atom, [H] | 395
C-O: CC(=O)O[CH]C(=O)OCCc1ccccc1 + hydroxyl radical, [OH] | 392
C-O: CC(=O)OC(O)C([O])=O + [CH2]Cc1ccccc1 | 389
C-H: CC(=O)O[C](O)C(=O)OCCc1ccccc1 + hydrogen atom, [H] | 376
C-C: CC(=O)O[CH]O + O=[C]OCCc1ccccc1 | 371
C-O: CC([O])=O + O=C([CH]O)OCCc1ccccc1 | 323

## O=C(NC[N+](=O)[O-])c1cccc(Br)c1

C-H: O=C(NC[N+](=O)[O-])c1cc[c]c(Br)c1 + hydrogen atom, [H] | 478
C-H: O=C(NC[N+](=O)[O-])c1c[c]cc(Br)c1 + hydrogen atom, [H] | 474
C-H: O=C(NC[N+](=O)[O-])c1[c]c(Br)ccc1 + hydrogen atom, [H] | 470
C-H: O=C(NC[N+](=O)[O-])c1[c]ccc(Br)c1 + hydrogen atom, [H] | 468
N-H: O=C([N]C[N+](=O)[O-])c1cccc(Br)c1 + hydrogen atom, [H] | 460
C-C: O=[C]NC[N+](=O)[O-] + Brc1c[c]ccc1 | 432
C-N: O=[C]c1cccc(Br)c1 + [NH]C[N+](=O)[O-] | 401
C-N: [NH]C(=O)c1cccc(Br)c1 + [CH2][N+](=O)[O-] | 399
C-H: O=C(N[CH][N+](=O)[O-])c1cccc(Br)c1 + hydrogen atom, [H] | 368
C-Br: O=C(NC[N+](=O)[O-])c1c[c]ccc1 + bromine atom, [Br] | 342
C-N: [CH2]NC(=O)c1cccc(Br)c1 + O=[N+][O-] | 229

## CN(C)c1cncc(C(C)(C)C)c1

C-H: CN(C)c1[c]c(C(C)(C)C)cnc1 + hydrogen atom, [H] | 458
C-H: CN(C)c1cn[c]c(C(C)(C)C)c1 + hydrogen atom, [H] | 445
C-H: CN(C)c1[c]ncc(C(C)(C)C)c1 + hydrogen atom, [H] | 436
C-H: [CH2]C(C)(C)c1cncc(N(C)C)c1 + hydrogen atom, [H] | 428
C-C: CN(C)c1c[c]cnc1 + tert-butyl radical, C[C](C)C | 411
C-N: C[N]C + CC(C)(C)c1c[c]cnc1 | 394
C-H: [CH2]N(C)c1cncc(C(C)(C)C)c1 + hydrogen atom, [H] | 377
C-C: C[C](C)c1cncc(N(C)C)c1 + methyl radical, [CH3] | 319
C-N: methyl radical, [CH3] + C[N]c1cncc(C(C)(C)C)c1 | 291